# Calculated bonds broken and formed (gas phase, 298.15 K, bond dissociation enthalpies in kJ/mol, from a machine-learned potential, ±2 kJ/mol)

CC(O)C(=O)OCC(F)(F)F + N (ammonia) -> CC(N)O + O=COCC(F)(F)F
Broken: C-C in CC(O)C(=O)OCC(F)(F)F 381.7, N-H in N (ammonia) 448.6
Formed: C-N in CC(N)O 369.9, C-H in O=COCC(F)(F)F 419.8
ΔH = 830.3 - 789.7 = 40.6 kJ/mol